Reaction enthalpies from bond strengths, calculated (isolated molecules, 298.15 K, bond dissociation enthalpies in kJ/mol, machine-learned potential, ±2 kJ/mol)

Nc1nc(=O)[nH]cc1CO + BrBr -> OCBr + Nc1nc(=O)[nH]cc1Br
Broken: C-C in Nc1nc(=O)[nH]cc1CO 441, Br-Br in BrBr 192
Formed: C-Br in OCBr 287, C-Br in Nc1nc(=O)[nH]cc1Br 350
ΔH = 633 - 637 = -4 kJ/mol

CCCCCCC(F)(F)F + BrBr -> CBr + FC(F)(F)CCCCCBr
Broken: C-C in CCCCCCC(F)(F)F 375, Br-Br in BrBr 192
Formed: C-Br in CBr 294, C-Br in FC(F)(F)CCCCCBr 298
ΔH = 567 - 592 = -25 kJ/mol

Nc1ncccc1-c1ccc(F)cc1 + [H][H] -> Nc1ccccn1 + Fc1ccccc1
Broken: C-C in Nc1ncccc1-c1ccc(F)cc1 497, H-H in [H][H] 435
Formed: C-H in Nc1ccccn1 472, C-H in Fc1ccccc1 476
ΔH = 932 - 948 = -16 kJ/mol

CCc1cc2ccc(C(C)(C)C)cc2o1 + F -> CCc1cc2ccc(F)cc2o1 + CC(C)C
Broken: C-C in CCc1cc2ccc(C(C)(C)C)cc2o1 412, F-H in F 570
Formed: C-F in CCc1cc2ccc(F)cc2o1 527, C-H in CC(C)C 405
ΔH = 982 - 932 = 50 kJ/mol